**Reaction thermochemistry, computed (isolated molecules, 298.15 K, ±3 kJ/mol)**

{"reaction": "[N-]=[N+]=NCC(=O)OCO + acetylene, C#C = O=C(Cn1ccnn1)OCO", "heat_of_reaction_kj_per_mol": -272.4, "delta_g_kj_per_mol": -219.8}
{"reaction": "[N-]=[N+]=NCC(=O)OCO + methane, C = CCN=[N+]=[N-] + O=COCO", "heat_of_reaction_kj_per_mol": 26.7, "delta_g_kj_per_mol": 17.6}
{"reaction": "N#CCC1CC(=O)N1 + chlorine, ClCl = N#CC(Cl)C1CC(=O)N1 + hydrogen chloride, Cl", "heat_of_reaction_kj_per_mol": -99.0, "delta_g_kj_per_mol": -96.7}
{"reaction": "N#CCC1CC(=O)N1 + chlorine, ClCl = N#CCC1NC(=O)C1Cl + hydrogen chloride, Cl", "heat_of_reaction_kj_per_mol": -108.5, "delta_g_kj_per_mol": -106.2}